Isomers, computed (isolated molecules, 298.15 K, ±0.2 kcal/mol)

C17H18N4

| isomer | enthalpy above the lowest of these (kcal/mol) |
| --- | --- |
| CC(C)(C)c1ncc(/N=C/c2ccccc2)c2[nH]ncc12 | 0.0 |
| CC(C)(C)c1ncc(/N=C\c2ccccc2)c2[nH]ncc12 | 5.4 |

C6H11NO

| isomer | enthalpy above the lowest of these (kcal/mol) |
| --- | --- |
| CC/C=C/C=N/OC | 0.0 |
| CC/C=C/C=N\OC | 0.7 |
| CC/C=C\C=N\OC | 1.5 |
| CC/C=C\C=N/OC | 2.4 |